Relaxed molecules, calculated positions (Å). Atoms in the order of the SMILES, hydrogens last

atom x y z
F1 -0.825 3.107 2.950
C2 -0.300 2.458 1.896
C3 0.392 1.281 2.112
C4 0.931 0.618 1.015
C5 0.784 1.122 -0.277
C6 1.307 0.363 -1.465
C7 0.253 -0.595 -2.051
C8 -0.202 -1.625 -1.069
C9 -1.348 -1.635 -0.324
C10 -1.414 -2.722 0.591
C11 -0.309 -3.519 0.533
S12 0.808 -2.954 -0.638
C13 0.080 2.313 -0.450
C14 -0.467 2.993 0.632
H15 0.499 0.898 3.115
H16 1.465 -0.311 1.166
H17 1.613 1.062 -2.244
H18 2.188 -0.211 -1.178
H19 0.664 -1.074 -2.942
H20 -0.619 -0.019 -2.367
H21 -2.112 -0.878 -0.424
H22 -2.241 -2.901 1.260
H23 -0.098 -4.410 1.099
H24 -0.041 2.720 -1.447
H25 -1.009 3.918 0.507

SMILES: Fc1ccc(CCc2cccs2)cc1

---

atom x y z
O1 -2.417 -1.305 -1.312
C2 -2.195 -1.869 -0.021
C3 -0.820 -2.450 0.081
C4 0.216 -1.891 0.714
C5 0.202 -0.593 1.479
C6 0.604 0.559 0.587
C7 1.948 0.862 0.374
C8 2.316 1.887 -0.491
C9 1.343 2.623 -1.156
C10 0.000 2.333 -0.947
C11 -0.365 1.308 -0.080
H12 -1.676 -0.724 -1.500
H13 -2.951 -2.642 0.089
H14 -2.368 -1.122 0.756
H15 -0.652 -3.362 -0.479
H16 1.181 -2.379 0.636
H17 0.896 -0.664 2.316
H18 -0.785 -0.397 1.894
H19 2.711 0.295 0.892
H20 3.363 2.111 -0.643
H21 1.628 3.420 -1.828
H22 -0.766 2.906 -1.452
H23 -1.413 1.094 0.086

SMILES: OC/C=C\Cc1ccccc1

---

atom x y z
O1 -1.063 -1.639 0.935
N2 -1.169 -0.800 1.761
O3 -1.020 0.504 1.281
C4 -0.776 0.592 -0.143
B5 0.670 0.085 -0.545
O6 0.902 -0.175 -1.855
O7 1.676 -0.039 0.360
H8 -1.556 0.061 -0.687
H9 -0.884 1.657 -0.344
H10 1.812 -0.436 -2.017
H11 1.410 0.188 1.253

SMILES: O=NOCB(O)O

---

atom x y z
C1 -1.357 -1.786 -0.632
C2 -0.634 -0.697 -0.916
C3 0.573 -0.742 -1.801
C4 -1.005 0.649 -0.347
C5 0.091 1.230 0.538
C6 0.517 2.458 0.315
O7 0.899 3.535 0.120
B8 0.740 0.485 1.729
O9 1.600 1.167 2.538
O10 0.487 -0.829 1.994
H11 -1.104 -2.752 -1.044
H12 -2.233 -1.725 0.001
H13 1.457 -0.396 -1.265
H14 0.758 -1.748 -2.169
H15 0.440 -0.077 -2.657
H16 -1.210 1.333 -1.173
H17 -1.931 0.553 0.224
H18 1.969 0.602 3.219
H19 -0.055 -1.256 1.323

SMILES: C=C(C)CC(=C=O)B(O)O

---

atom x y z
C1 -0.334 1.534 -2.641
C2 -0.217 2.166 -1.279
O3 0.859 2.431 -0.789
C4 -1.508 2.459 -0.534
C5 -2.554 1.372 -0.652
C6 -3.252 0.869 0.573
C7 -2.250 -0.020 -0.121
C8 -0.929 -0.271 0.477
C9 -0.141 -1.319 0.193
Si10 1.594 -1.497 0.843
C11 1.758 -3.100 1.791
C12 2.764 -1.517 -0.615
C13 1.986 -0.042 1.944
H14 -1.096 2.034 -3.237
H15 0.626 1.567 -3.144
H16 -0.645 0.495 -2.517
H17 -1.911 3.392 -0.940
H18 -1.242 2.654 0.503
H19 -3.141 1.390 -1.559
H20 -2.950 1.296 1.520
H21 -4.295 0.604 0.503
H22 -2.654 -0.840 -0.702
H23 -0.565 0.492 1.160
H24 -0.538 -2.060 -0.502
H25 2.778 -3.243 2.149
H26 1.502 -3.955 1.162
H27 1.093 -3.112 2.655
H28 2.526 -2.331 -1.302
H29 3.797 -1.650 -0.288
H30 2.703 -0.578 -1.168
H31 1.887 0.897 1.397
H32 1.330 -0.005 2.814
H33 3.014 -0.111 2.306

SMILES: CC(=O)C[C@@H]1C[C@@H]1/C=C/[Si](C)(C)C

---

atom x y z
C1 0.891 1.926 -1.571
O2 0.680 0.636 -1.047
C3 0.902 0.602 0.343
C4 0.568 -0.790 0.846
C5 -0.885 -1.095 0.755
O6 -1.666 -0.279 1.518
C7 -1.392 -2.065 0.003
F8 -2.737 -2.255 -0.006
H9 0.197 2.648 -1.129
H10 1.914 2.267 -1.384
H11 0.721 1.874 -2.642
H12 0.274 1.346 0.846
H13 1.950 0.836 0.564
H14 0.879 -0.867 1.890
H15 1.130 -1.523 0.270
H16 -2.585 -0.531 1.379
H17 -0.840 -2.731 -0.636

SMILES: COCC/C(O)=C/F